# Conformers (calculated, isolated molecules, atoms numbered as in the SMILES, hydrogens last, ±0.1 kcal/mol)

## CN[C@@H](S[C@H]1CCSC1)/C(=N\c1cc(Cl)cc(Cl)c1)c1ncn[nH]1

conformer: shape, energy above the lowest (kcal/mol)
1: C1-N2-C3-S4 65°; N2-C3-S4-C5 -167°; C3-S4-C5-C6 143°; N2-C3-C10-N11 127°; C10-N11-C12-C13 120°; hydrogen bond N2-H···N21 2.20 Å, 0.00
2: C1-N2-C3-S4 57°; N2-C3-S4-C5 63°; C3-S4-C5-C6 169°; N2-C3-C10-N11 135°; C10-N11-C12-C13 86°; hydrogen bond N2-H···N21 2.15 Å, 0.85
3: C1-N2-C3-S4 69°; N2-C3-S4-C5 -148°; C3-S4-C5-C6 -77°; N2-C3-C10-N11 121°; C10-N11-C12-C13 -56°; hydrogen bond N2-H···N21 2.26 Å, 1.07
4: C1-N2-C3-S4 178°; N2-C3-S4-C5 -87°; C3-S4-C5-C6 -65°; N2-C3-C10-N11 131°; C10-N11-C12-C13 -93°; hydrogen bond N2-H···N21 2.26 Å, 1.57
5: C1-N2-C3-S4 171°; N2-C3-S4-C5 -175°; C3-S4-C5-C6 148°; N2-C3-C10-N11 132°; C10-N11-C12-C13 113°; hydrogen bond N2-H···N21 2.20 Å, 2.43

## CN[C@@H](S[C@@H]1CCc2ocnc21)c1nnon1

1: C1-N2-C3-S4 58°; N2-C3-S4-C5 78°; C3-S4-C5-C6 87°; N2-C3-C13-N14 155°; hydrogen bond N2-H···N11 2.18 Å, 0.00
2: C1-N2-C3-S4 53°; N2-C3-S4-C5 67°; C3-S4-C5-C6 -151°; N2-C3-C13-N14 151°, 0.08
3: C1-N2-C3-S4 -54°; N2-C3-S4-C5 -82°; C3-S4-C5-C6 -174°; N2-C3-C13-N14 111°; hydrogen bond N2-H···N11 2.17 Å, 0.09
4: C1-N2-C3-S4 66°; N2-C3-S4-C5 -153°; C3-S4-C5-C6 58°; N2-C3-C13-N14 -54°, 0.27
5: C1-N2-C3-S4 77°; N2-C3-S4-C5 60°; C3-S4-C5-C6 -154°; N2-C3-C13-N14 169°, 0.47

## CN[C@@H](S[C@H]1CCc2ocnc21)c1nnon1

1: C1-N2-C3-S4 172°; N2-C3-S4-C5 -64°; C3-S4-C5-C6 -176°; N2-C3-C13-N14 -52°, 0.00
2: C1-N2-C3-S4 -73°; N2-C3-S4-C5 -62°; C3-S4-C5-C6 -178°; N2-C3-C13-N14 57°, 1.30
3: C1-N2-C3-S4 173°; N2-C3-S4-C5 76°; C3-S4-C5-C6 172°; N2-C3-C13-N14 147°; hydrogen bond N2-H···N11 2.13 Å, 1.33
4: C1-N2-C3-S4 72°; N2-C3-S4-C5 59°; C3-S4-C5-C6 95°; N2-C3-C13-N14 165°, 1.57
5: C1-N2-C3-S4 65°; N2-C3-S4-C5 -172°; C3-S4-C5-C6 -84°; N2-C3-C13-N14 129°, 1.98

## CN[C@@H](c1[nH]nnc1P(C)C)S(N)(=O)=O

1: C1-N2-C3-C4 70°; N2-C3-C4-N5 74°; N7-C8-P9-C10 -49°; N2-C3-S12-N13 54°; C3-S12-N13-H28 -51°; hydrogen bond N5-H···O14 2.26 Å, 0.00
2: C1-N2-C3-C4 70°; N2-C3-C4-N5 37°; N7-C8-P9-C10 -30°; N2-C3-S12-N13 -68°; C3-S12-N13-H28 114°, 0.35
3: C1-N2-C3-C4 70°; N2-C3-C4-N5 -155°; N7-C8-P9-C10 35°; N2-C3-S12-N13 56°; C3-S12-N13-H28 -54°, 0.83
4: C1-N2-C3-C4 67°; N2-C3-C4-N5 49°; N7-C8-P9-C10 -40°; N2-C3-S12-N13 172°; C3-S12-N13-H28 -113°, 0.88
5: C1-N2-C3-C4 165°; N2-C3-C4-N5 73°; N7-C8-P9-C10 -52°; N2-C3-S12-N13 -179°; C3-S12-N13-H28 106°; hydrogen bond N5-H···O14 2.26 Å, 1.49

## CN[C@@H](c1cc(Cl)c2cc(OC)cnc2c1)[C@@H](OC)C(N)=O

1: C1-N2-C3-C4 157°; N2-C3-C4-C5 -160°; C9-C10-O11-C12 0°; N2-C3-C17-O18 167°; C3-C17-O18-C19 -83°; hydrogen bond N2-H···O22 2.15 Å, 0.00
2: C1-N2-C3-C4 75°; N2-C3-C4-C5 -146°; C9-C10-O11-C12 1°; N2-C3-C17-O18 51°; C3-C17-O18-C19 62°; hydrogen bond N2-H···O18 2.27 Å, 1.27
3: C1-N2-C3-C4 75°; N2-C3-C4-C5 42°; C9-C10-O11-C12 -1°; N2-C3-C17-O18 48°; C3-C17-O18-C19 66°; hydrogen bond N2-H···O18 2.24 Å, 1.45
4: C1-N2-C3-C4 70°; N2-C3-C4-C5 46°; C9-C10-O11-C12 -179°; N2-C3-C17-O18 58°; C3-C17-O18-C19 -175°, 1.45
5: C1-N2-C3-C4 72°; N2-C3-C4-C5 -160°; C9-C10-O11-C12 -1°; N2-C3-C17-O18 -75°; C3-C17-O18-C19 63°; hydrogen bond N2-H···O22 2.24 Å, 1.72

## CN[C@@H](c1cc(Cl)c2cc(OC)cnc2c1)[C@H](OC)C(N)=O

1: C1-N2-C3-C4 59°; N2-C3-C4-C5 -140°; C9-C10-O11-C12 0°; N2-C3-C17-O18 -60°; C3-C17-O18-C19 152°, 0.00
2: C1-N2-C3-C4 57°; N2-C3-C4-C5 50°; C9-C10-O11-C12 0°; N2-C3-C17-O18 -61°; C3-C17-O18-C19 153°, 0.06
3: C1-N2-C3-C4 69°; N2-C3-C4-C5 -158°; C9-C10-O11-C12 0°; N2-C3-C17-O18 53°; C3-C17-O18-C19 174°; hydrogen bond N21-H···N2 2.13 Å, 0.65
4: C1-N2-C3-C4 62°; N2-C3-C4-C5 64°; C9-C10-O11-C12 0°; N2-C3-C17-O18 94°; C3-C17-O18-C19 82°; hydrogen bond N2-H···O22 2.26 Å, 2.20
5: C1-N2-C3-C4 66°; N2-C3-C4-C5 34°; C9-C10-O11-C12 -180°; N2-C3-C17-O18 53°; C3-C17-O18-C19 174°; hydrogen bond N21-H···N2 2.16 Å, 2.95